## Geometry, calculated (isolated molecules, Å, at the energy minimum)

### C=CBCN, C3H8BN

13
C=CBCN C3H8BN
C -1.873 0.867 -1.384
C -0.748 0.274 -0.949
B -0.471 0.134 0.560
C 0.830 -0.485 1.161
N 1.834 -0.912 0.185
H -2.104 0.987 -2.435
H -2.599 1.251 -0.678
H -0.052 -0.105 -1.691
H -1.308 0.520 1.323
H 1.213 0.200 1.933
H 0.496 -1.364 1.728
H 2.108 -0.135 -0.400
H 2.674 -1.232 0.648

Rotational constants (GHz): 13.977, 2.504, 2.163

### C=CBCP(C)C, C5H12BP

19
C=CBCP(C)C C5H12BP
C -1.855 2.951 0.024
C -1.255 1.834 0.470
B 0.245 1.581 0.205
C 0.968 0.269 0.631
P 1.027 -0.874 -0.836
C -0.725 -1.430 -0.862
C 1.769 -2.342 -0.018
H -1.292 3.692 -0.530
H -2.905 3.158 0.191
H -1.862 1.121 1.021
H 0.847 2.418 -0.401
H 2.017 0.452 0.876
H 0.486 -0.259 1.459
H -1.367 -0.628 -1.223
H -0.819 -2.271 -1.548
H -1.067 -1.739 0.127
H 1.247 -2.597 0.906
H 2.816 -2.143 0.207
H 1.726 -3.192 -0.698

Rotational constants (GHz): 4.724, 1.024, 0.926